Geometry (computed, isolated molecules, Å, at the energy minimum)

29
C12H16O
C -0.4736 1.2512 0.0680
H 3.6141 -0.6046 1.3485
H 0.8472 2.1406 -1.3531
H -0.6926 2.1276 2.0157
H 2.8797 2.0746 0.0954
H -1.4168 -2.8661 -0.7653
H 1.4492 -1.9822 -0.4018
C -2.7040 -0.2922 0.7584
H 1.9560 1.2790 1.3589
C -1.0877 1.4034 1.3140
H 0.6698 3.0482 0.1395
C 2.0426 1.3955 0.2746
C 0.7615 2.0402 -0.2691
C -0.9996 0.3211 -0.8218
H 1.1562 -1.0747 1.1498
C -2.1083 -0.4579 -0.4881
O -1.6770 -2.5564 -1.6356
H -2.6660 0.7754 2.6221
C 3.2379 -0.9102 0.3828
H -3.5677 -0.8888 1.0234
C -2.1963 0.6422 1.6576
C 2.3408 0.0542 -0.3398
C -2.6116 -1.4977 -1.4492
H 3.9187 -1.5109 -0.2002
H -0.5309 0.1821 -1.7890
C 1.7649 -1.1938 0.2650
H 2.4257 0.0571 -1.4198
H -3.5722 -1.8872 -1.1016
H -2.7600 -1.0698 -2.4393

Structure: OCc1cccc(CCC2CC2)c1

22
C9H11ClO
C -0.6772 0.3350 0.0073
C 0.3151 -0.0087 -2.2794
H 1.3124 -1.9264 -2.1556
C 0.4466 0.2975 -0.8116
H -0.6290 0.3738 -2.6666
H -0.4490 -2.0146 -1.9990
H 0.7902 0.9610 2.9923
C 1.8289 0.7389 1.1231
C 0.6946 0.7737 1.9305
H -2.5137 1.3257 1.8678
C 0.3709 -1.5103 -2.5028
H 2.8061 0.8986 1.5565
Cl 0.2369 -1.9057 -4.2406
C -0.5663 0.5745 1.3779
H -1.6600 0.1744 -0.4205
H 2.5857 0.4793 -0.8667
C -1.8012 0.5896 2.2368
H -1.5349 0.8640 3.2609
O -2.4987 -0.6492 2.2069
C 1.7043 0.5009 -0.2384
H 1.1191 0.4653 -2.8419
H -1.8810 -1.3375 2.4629

Structure: OCc1cccc(CCCl)c1

26
C11H14O
H 0.0719 -1.6664 1.2931
C -0.9606 0.7283 1.1420
C 0.8611 -0.9960 0.9489
C 0.0691 -1.3166 -1.4323
C 1.3214 1.4757 1.0515
H 1.6113 3.5981 1.1128
C -0.8794 -2.4802 -1.4755
C -1.3880 2.0509 1.2048
H -0.3761 -0.3390 -1.5602
C 0.0464 -2.2131 -2.6341
H 2.3789 1.2543 0.9944
C -0.4668 3.0905 1.1935
H -0.3844 -1.8349 -3.5483
C 1.2391 -1.3722 -0.4879
H 2.0325 -0.7074 -0.8392
H 1.6484 -2.3861 -0.4927
H -0.8032 4.1183 1.2453
H -2.8956 3.2121 1.2999
H -1.9319 -2.2860 -1.6128
H 1.7246 -1.1477 1.5988
C 0.3951 0.4295 1.0643
H 0.8821 -2.8843 -2.7693
H -1.7008 -0.0607 1.1518
H -0.6514 -3.3265 -0.8429
C 0.8905 2.7927 1.1169
O -2.7344 2.2667 1.2770

Structure: Oc1cccc(CCC2CC2)c1

32
C15H16O
C -1.0095 3.7342 0.5335
H -1.2542 0.2575 -1.2551
H -1.4014 -0.9769 0.7051
C -0.1688 -1.5532 -0.9550
H 1.7759 0.1961 -0.1370
C -0.1497 3.0059 -0.2794
C 0.2166 1.4428 1.4986
C -0.4293 -2.8581 1.0651
H 0.0418 3.3442 -1.2900
H 1.4910 0.0197 -2.5702
C 1.4013 1.0555 -0.6957
H -0.8222 1.8415 3.3332
H -1.4814 4.6287 0.1515
C -0.7294 -1.7297 0.3077
C 0.9981 -3.6503 -0.6847
C 0.4398 -3.8245 0.5756
C 0.4744 1.8479 0.1900
C 0.6993 -2.5276 -1.4480
C -0.6417 2.1700 2.3189
H 1.1364 -2.4100 -2.4308
H -1.9271 3.8845 2.4713
H -1.5594 -2.3353 2.5066
C 0.7468 0.5692 -1.9902
H 0.6598 -4.6930 1.1784
H 1.6697 -4.4025 -1.0745
C -0.4783 -0.3193 -1.7613
O -0.9663 -3.0620 2.3039
H -0.8829 -0.6138 -2.7319
H 2.2686 1.6680 -0.9520
H 0.6941 0.5478 1.8769
H 0.4483 1.4257 -2.5981
C -1.2603 3.3173 1.8375

Structure: Oc1cccc(CCCc2ccccc2)c1